# Bonds broken and formed (computed, gas phase, 298.15 K, bond dissociation enthalpies in kJ/mol, machine-learned potential, ±2 kJ/mol)

O=S(=O)(CC1CC1)NCS + N (ammonia) → NS(=O)(=O)CC1CC1 + NCS; broken S-N in O=S(=O)(CC1CC1)NCS 308.0, N-H in N (ammonia) 448.6; formed S-N in NS(=O)(=O)CC1CC1 324.7, N-H in NCS 421.2; ΔH 756.6 - 745.9 = 10.7 kJ/mol

C=CC(C)CCc1ccccc1 + BrBr (bromine) → C=CC(C)CBr + BrCc1ccccc1; broken C-C in C=CC(C)CCc1ccccc1 328.1, Br-Br in BrBr (bromine) 192.5; formed C-Br in C=CC(C)CBr 299.6, C-Br in BrCc1ccccc1 244.8; ΔH 520.6 - 544.4 = -23.8 kJ/mol